Calculated bond dissociation enthalpy by substituent (isolated molecules, 298.15 K, ±3 kJ/mol):

substituent,molecule,product,bond dissociation enthalpy (kJ/mol)
acetyl,CC(=O)c1cccc2cc(C(=O)O)[nH]c12,CC(=O)c1cc[c]c2cc(C(=O)O)[nH]c12 + [H],474.0
carbamoyl,NC(=O)c1cccc2cc(C(=O)O)[nH]c12,NC(=O)c1cc[c]c2cc(C(=O)O)[nH]c12 + [H],474.4
ethyl,CCc1cccc2cc(C(=O)O)[nH]c12,CCc1cc[c]c2cc(C(=O)O)[nH]c12 + [H],475.2
isopropyl,CC(C)c1cccc2cc(C(=O)O)[nH]c12,CC(C)c1cc[c]c2cc(C(=O)O)[nH]c12 + [H],475.3
phenyl,O=C(O)c1cc2cccc(-c3ccccc3)c2[nH]1,O=C(O)c1cc2[c]ccc(-c3ccccc3)c2[nH]1 + [H],475.3
ethynyl,C#Cc1cccc2cc(C(=O)O)[nH]c12,C#Cc1cc[c]c2cc(C(=O)O)[nH]c12 + [H],475.4
vinyl,C=Cc1cccc2cc(C(=O)O)[nH]c12,C=Cc1cc[c]c2cc(C(=O)O)[nH]c12 + [H],475.5
chloro,O=C(O)c1cc2cccc(Cl)c2[nH]1,O=C(O)c1cc2[c]ccc(Cl)c2[nH]1 + [H],477.0

substituent,molecule,product,bond dissociation enthalpy (kJ/mol)
tert-butyl,C=COC(=O)CC(C)(C)C,C=[C]OC(=O)CC(C)(C)C + [H],471.7
4-methylphenyl,C=COC(=O)Cc1ccc(C)cc1,C=[C]OC(=O)Cc1ccc(C)cc1 + [H],472.6
2-oxopropyl,C=COC(=O)CCC(C)=O,C=[C]OC(=O)CCC(C)=O + [H],472.9
methoxy,C=COC(=O)COC,C=[C]OC(=O)COC + [H],473.0
4-cyanophenyl,C=COC(=O)Cc1ccc(C#N)cc1,C=[C]OC(=O)Cc1ccc(C#N)cc1 + [H],473.8
hydroxy,C=COC(=O)CO,C=[C]OC(=O)CO + [H],474.7
carboxy,C=COC(=O)CC(=O)O,C=[C]OC(=O)CC(=O)O + [H],475.1
ethynyl,C#CCC(=O)OC=C,C#CCC(=O)O[C]=C + [H],475.5

substituent,molecule,product,bond dissociation enthalpy (kJ/mol)
carboxy,CS(=O)(=O)c1cccc(CCC(=O)O)c1,CS(=O)(=O)c1[c]ccc(CCC(=O)O)c1 + [H],479.4
methoxycarbonyl,COC(=O)CCc1cccc(S(C)(=O)=O)c1,COC(=O)CCc1cc[c]c(S(C)(=O)=O)c1 + [H],479.4
fluoro,CS(=O)(=O)c1cccc(CCF)c1,CS(=O)(=O)c1[c]ccc(CCF)c1 + [H],479.6
mercapto,CS(=O)(=O)c1cccc(CCS)c1,CS(=O)(=O)c1[c]ccc(CCS)c1 + [H],479.8
methyl,CCCc1cccc(S(C)(=O)=O)c1,CCCc1cc[c]c(S(C)(=O)=O)c1 + [H],479.8
cyclopropyl,CS(=O)(=O)c1cccc(CCC2CC2)c1,CS(=O)(=O)c1[c]ccc(CCC2CC2)c1 + [H],480.0
chloro,CS(=O)(=O)c1cccc(CCCl)c1,CS(=O)(=O)c1[c]ccc(CCCl)c1 + [H],480.0
acetoxy,CC(=O)OCCc1cccc(S(C)(=O)=O)c1,CC(=O)OCCc1cc[c]c(S(C)(=O)=O)c1 + [H],481.4